Deprotonation enthalpies (calculated, gas phase, 298.15 K, ±0.5 kcal/mol)

CCOC(=O)CC#N:

| ion formed | atom | deprotonation enthalpy (kcal/mol) |
| --- | --- | --- |
| CCOC(=O)[CH-]C#N | C | 340.5 |

CCOC(=O)CC(=O)OO:

| ion formed | atom | deprotonation enthalpy (kcal/mol) |
| --- | --- | --- |
| CCOC(=O)[CH-]C(=O)OO | C | 336.9 |
| CCOC(=O)CC(=O)O[O-] | O | 344.3 |